## Proton affinities, computed (gas phase, 298.15 K, from a machine-learned potential, ±2 kJ/mol)

### Sc1ccc2c(-c3ccccc3)c[nH]c2c1

ion formed	atom	proton affinity (kJ/mol)
[SH2+]c1ccc2c(-c3ccccc3)c[nH]c2c1	S	823

### Sc1ccc2c(Br)c[nH]c2c1

ion formed	atom	proton affinity (kJ/mol)
[SH2+]c1ccc2c(Br)c[nH]c2c1	S	811